Computed reaction enthalpies from bond strengths (gas phase, 298.15 K, bond dissociation enthalpies in kJ/mol, from a machine-learned potential, ±2 kJ/mol):

CC(C)C(=O)OO + [H][H] (hydrogen) -> C (methane) + CCC(=O)OO
Broken: C-C in CC(C)C(=O)OO 347, H-H in [H][H] (hydrogen) 435
Formed: C-H in C (methane) 438, C-H in CCC(=O)OO 391
ΔH = 782 - 829 = -47 kJ/mol

O=C(NCS)NCCc1ccccc1 + C (methane) -> CNCCc1ccccc1 + O=CNCS
Broken: N-C in O=C(NCS)NCCc1ccccc1 404, C-H in C (methane) 438
Formed: N-C in CNCCc1ccccc1 344, C-H in O=CNCS 397
ΔH = 842 - 741 = 101 kJ/mol

C=CCCc1ccc(C#N)cc1 + CCl (chloromethane) -> C=CCC (1-butene) + N#Cc1ccc(CCl)cc1
Broken: C-C in C=CCCc1ccc(C#N)cc1 261, C-Cl in CCl (chloromethane) 350
Formed: C-C in C=CCC (1-butene) 314, C-Cl in N#Cc1ccc(CCl)cc1 293
ΔH = 611 - 607 = 4 kJ/mol